Deprotonation enthalpies, computed (gas phase, 298.15 K, machine-learned potential, ±0.4 kcal/mol)

C#CC=CCC=C:

{"ion_formed": "[C-]#CC=CCC=C", "atom": "C", "deprotonation_enthalpy_kcal_per_mol": 371.8}

C#CC=CCCl:

{"ion_formed": "[C-]#CC=CCCl", "atom": "C", "deprotonation_enthalpy_kcal_per_mol": 366.8}

C#CC=COOC:

{"ion_formed": "[C-]#CC=COOC", "atom": "C", "deprotonation_enthalpy_kcal_per_mol": 370.8}

C#CC=COS(=O)(=O)O:

{"ion_formed": "C#CC=COS(=O)(=O)[O-]", "atom": "O", "deprotonation_enthalpy_kcal_per_mol": 301.5}
{"ion_formed": "[C-]#CC=COS(=O)(=O)O", "atom": "C", "deprotonation_enthalpy_kcal_per_mol": 346.5}

C#CC=CS:

{"ion_formed": "C#CC=C[S-]", "atom": "S", "deprotonation_enthalpy_kcal_per_mol": 337.4}
{"ion_formed": "[C-]#CC=CS", "atom": "C", "deprotonation_enthalpy_kcal_per_mol": 367.0}

C#CCC=CBr:

{"ion_formed": "[C-]#CCC=CBr", "atom": "C", "deprotonation_enthalpy_kcal_per_mol": 372.8}